# Reaction thermochemistry (calculated, isolated molecules, 298.15 K, ±0.5 to 1.3 kcal/mol)

reaction	type	ΔH (kcal/mol)	Gibbs energy of reaction (kcal/mol)
N#CCC(=O)CO[N+](=O)[O-] + CN ⇌ CN=C(CC#N)CO[N+](=O)[O-] + O	imine formation with methylamine	-2.3	-0.8
N#CCC(=O)CO[N+](=O)[O-] + O ⇌ NC(=O)CC(=O)CO[N+](=O)[O-]	addition of water to the C≡N bond	-20.9	-9.2
N#CCC(=O)CO[N+](=O)[O-] + NO ⇌ N#CCC(CO[N+](=O)[O-])=NO + O	oxime formation	-11.9	-10.5
N#CCC(=O)CO[N+](=O)[O-] + C ⇌ CC#N + CC(=O)CO[N+](=O)[O-]	exchange of groups with methane	-2.8	-4.3
N#CCC(=O)CO[N+](=O)[O-] + O ⇌ N#CCC(O)(O)CO[N+](=O)[O-]	hydration of the carbonyl group	-9.5	2.4
N#CCC(=O)CO[N+](=O)[O-] + ClCl ⇌ N#CCC(=O)C(Cl)O[N+](=O)[O-] + Cl	chlorination of a saturated carbon	-24.6	-24.0
N#CCC(=O)CO[N+](=O)[O-] + CO ⇌ COC(O)(CC#N)CO[N+](=O)[O-]	addition of methanol to the carbonyl group	-12.6	0.6
N#CCC(=O)CO[N+](=O)[O-] + [H][H] ⇌ N#CCC(O)CO[N+](=O)[O-]	hydrogenation of the C=O bond	-19.5	-10.8
Clc1ccc(CC=C=Cc2ccncc2)cc1 + Br ⇌ Clc1ccc(CCC(Br)=Cc2ccncc2)cc1	addition of hydrogen bromide to the C=C bond	-26.8	-15.1
Clc1ccc(CC=C=Cc2ccncc2)cc1 + BrBr ⇌ Clc1ccc(CC=C(Br)C(Br)c2ccncc2)cc1	addition of bromine to the C=C bond	-34.8	-22.4
Clc1ccc(CC=C=Cc2ccncc2)cc1 + C ⇌ CC=C=Cc1ccncc1 + Cc1ccc(Cl)cc1	exchange of groups with methane	2.8	-1.2
Clc1ccc(CC=C=Cc2ccncc2)cc1 + Br ⇌ Clc1ccc(CC=CC(Br)c2ccncc2)cc1	addition of hydrogen bromide to the C=C bond	-23.8	-12.5
Clc1ccc(CC=C=Cc2ccncc2)cc1 + [H][H] ⇌ Clc1ccc(CC=CCc2ccncc2)cc1	hydrogenation of the C=C bond	-36.0	-26.7
Clc1ccc(CC=C=Cc2ccncc2)cc1 + C=CC=C ⇌ Clc1ccc(CC=C2CC=CCC2c2ccncc2)cc1	Diels-Alder reaction with 1,3-butadiene	-48.1	-32.4
Clc1ccc(CC=C=Cc2ccncc2)cc1 + [H][H] ⇌ Clc1ccc(CCC=Cc2ccncc2)cc1	hydrogenation of the C=C bond	-39.3	-30.3
Clc1ccc(CC=C=Cc2ccncc2)cc1 + O[N+](=O)[O-] ⇌ O=[N+]([O-])c1cnccc1C=C=CCc1ccc(Cl)cc1 + O	nitration of the aromatic ring with nitric acid	-25.4	-23.6
NCc1cnc(NCC2CCCC3SCCCCC23)n1C(N)=O + ClCl ⇌ NCc1c(Cl)nc(NCC2CCCC3SCCCCC23)n1C(N)=O + Cl	chlorination of the aromatic ring	-26.0	-25.5
NCc1cnc(NCC2CCCC3SCCCCC23)n1C(N)=O + O ⇌ N + NCc1cnc(NCC2CCCC3SCCCCC23)n1C(=O)O	hydrolysis of the C(=O)-N bond	8.6	7.8
NCc1cnc(NCC2CCCC3SCCCCC23)n1C(N)=O + C ⇌ CC1CCCC2SCCCCC12 + CNc1ncc(CN)n1C(N)=O	exchange of groups with methane	2.1	-2.1
NCc1cnc(NCC2CCCC3SCCCCC23)n1C(N)=O + ClCl ⇌ NCc1cnc(NCC2CCC(Cl)C3SCCCCC23)n1C(N)=O + Cl	chlorination of a saturated carbon	-28.4	-27.7
NCc1cnc(NCC2CCCC3SCCCCC23)n1C(N)=O + ClCl ⇌ NC(=O)n1c(C(N)Cl)cnc1NCC1CCCC2SCCCCC12 + Cl	chlorination of a saturated carbon	-28.3	-28.5
NCc1cnc(NCC2CCCC3SCCCCC23)n1C(N)=O + OO ⇌ NCc1cnc(NCC2CCCC3C2CCCCS3=O)n1C(N)=O + O	oxidation of the sulfur atom with hydrogen peroxide	-50.3	-48.9
NCc1cnc(NCC2CCCC3SCCCCC23)n1C(N)=O + C ⇌ CN + Cc1cnc(NCC2CCCC3SCCCCC23)n1C(N)=O	exchange of groups with methane	8.1	4.8
NCc1cnc(NCC2CCCC3SCCCCC23)n1C(N)=O + O[N+](=O)[O-] ⇌ NCc1c([N+](=O)[O-])nc(NCC2CCCC3SCCCCC23)n1C(N)=O + O	nitration of the aromatic ring with nitric acid	-24.6	-22.9
C#CC(C)(C)CC=O + OO ⇌ C#CC(C)(C)CC(=O)O + O	oxidation of the C(=O)-H group with hydrogen peroxide	-88.3	-86.4
C#CC(C)(C)CC=O + C#N ⇌ C#CC(C)(C)CC(O)C#N	addition of hydrogen cyanide to the carbonyl group	-12.9	-1.2
C#CC(C)(C)CC=O + ClCl ⇌ C#CC(C)(C)C(Cl)C=O + Cl	chlorination of a saturated carbon	-27.6	-26.7
C#CC(C)(C)CC=O + CO ⇌ C#CC(C)(C)CC(O)OC	addition of methanol to the carbonyl group	-11.6	1.8
C#CC(C)(C)CC=O + [H][H] ⇌ C=CC(C)(C)CC=O	hydrogenation of the C#C bond to C=C	-40.2	-30.9
C#CC(C)(C)CC=O + C ⇌ C#C + CC(C)(C)CC=O	exchange of groups with methane	6.2	6.9
C#CC(C)(C)CC=O + O ⇌ C#CC(C)(C)CC(O)O	hydration of the carbonyl group	-6.8	5.3
C#CC(C)(C)CC=O + ClCl ⇌ C#CC(C)(CCl)CC=O + Cl	chlorination of a saturated carbon	-27.9	-26.8
COC(=O)N1CCC(N)CC1 + ClCl ⇌ COC(=O)N1CCC(N)C(Cl)C1 + Cl	chlorination of a saturated carbon	-32.2	-31.5
COC(=O)N1CCC(N)CC1 + ClCl ⇌ COC(=O)N1CCC(N)CC1Cl + Cl	chlorination of a saturated carbon	-33.4	-32.8
COC(=O)N1CCC(N)CC1 + O ⇌ CO + NC1CCN(C(=O)O)CC1	hydrolysis of the C(=O)-O bond	3.9	2.6
CC#CC(O)C=Cc1ccc(F)cc1 + Br ⇌ CC#CC(O)CC(Br)c1ccc(F)cc1	addition of hydrogen bromide to the C=C bond	-16.0	-4.9
CC#CC(O)C=Cc1ccc(F)cc1 + C=CC=C ⇌ CC#CC(O)C1CC=CCC1c1ccc(F)cc1	Diels-Alder reaction with 1,3-butadiene	-39.4	-24.0
CC#CC(O)C=Cc1ccc(F)cc1 + [H][H] ⇌ CC#CC(O)CCc1ccc(F)cc1	hydrogenation of the C=C bond	-28.4	-19.4
CC#CC(O)C=Cc1ccc(F)cc1 + Cl ⇌ CC#CC(O)CC(Cl)c1ccc(F)cc1	addition of hydrogen chloride to the C=C bond	-14.2	-3.0
CC#CC(O)C=Cc1ccc(F)cc1 + [H][H] ⇌ CC=CC(O)C=Cc1ccc(F)cc1	hydrogenation of the C#C bond to C=C	-40.7	-30.8
CC#CC(O)C=Cc1ccc(F)cc1 + O[N+](=O)[O-] ⇌ CC#CC(O)C=Cc1ccc(F)cc1[N+](=O)[O-] + O	nitration of the aromatic ring with nitric acid	-25.4	-23.6
CC#CC(O)C=Cc1ccc(F)cc1 + ClCl ⇌ CC#CC(O)C=Cc1ccc(F)cc1Cl + Cl	chlorination of the aromatic ring	-28.4	-27.4
CC#CC(O)C=Cc1ccc(F)cc1 + C ⇌ CC#CCO + CC=Cc1ccc(F)cc1	exchange of groups with methane	5.1	2.2
CC=Cc1cccc(C=O)c1 + Cl ⇌ CC(Cl)Cc1cccc(C=O)c1	addition of hydrogen chloride to the C=C bond	-13.5	-2.2
CC=Cc1cccc(C=O)c1 + [H][H] ⇌ CC=Cc1cccc(CO)c1	hydrogenation of the C=O bond	-13.6	-5.3
CC=Cc1cccc(C=O)c1 + Br ⇌ CC(Br)Cc1cccc(C=O)c1	addition of hydrogen bromide to the C=C bond	-15.3	-3.8
CC=Cc1cccc(C=O)c1 + ClCl ⇌ CC=Cc1cccc(C=O)c1Cl + Cl	chlorination of the aromatic ring	-26.5	-25.8
CC=Cc1cccc(C=O)c1 + [H][H] ⇌ CCCc1cccc(C=O)c1	hydrogenation of the C=C bond	-25.9	-16.9
CC=Cc1cccc(C=O)c1 + CN ⇌ CC=Cc1cccc(C=NC)c1 + O	imine formation with methylamine	-5.1	-3.9
CC=Cc1cccc(C=O)c1 + C=CC=C ⇌ CC1CC=CCC1c1cccc(C=O)c1	Diels-Alder reaction with 1,3-butadiene	-37.2	-21.7
CC=Cc1cccc(C=O)c1 + O ⇌ CCC(O)c1cccc(C=O)c1	addition of water to the C=C bond	-7.4	4.2
CC(CC#N)CC(F)(F)F + C ⇌ CCC(F)(F)F + CCCC#N	exchange of groups with methane	2.5	-0.3
CC(CC#N)CC(F)(F)F + ClCl ⇌ CC(CC(F)(F)F)C(Cl)C#N + Cl	chlorination of a saturated carbon	-23.4	-22.7
CC(CC#N)CC(F)(F)F + O ⇌ CC(CC(N)=O)CC(F)(F)F	addition of water to the C≡N bond	-16.9	-5.5
CC(CC#N)CC(F)(F)F + C ⇌ C#N + CCC(C)CC(F)(F)F	exchange of groups with methane	10.7	9.9
CC(CC#N)CC(F)(F)F + ClCl ⇌ CC(Cl)(CC#N)CC(F)(F)F + Cl	chlorination of a saturated carbon	-27.8	-26.8